**Bonds broken and formed (calculated, isolated molecules, 298.15 K, bond dissociation enthalpies in kJ/mol, ±2 kJ/mol)**

Clc1ccc(C=C=CCC2CC2)cc1 + chlorine (ClCl) → Clc1ccc(Cl)cc1 + ClC=C=CCC1CC1
Broken: C-C in Clc1ccc(C=C=CCC2CC2)cc1 405.4, Cl-Cl in chlorine (ClCl) 242.0
Formed: C-Cl in Clc1ccc(Cl)cc1 405.5, C-Cl in ClC=C=CCC1CC1 298.0
ΔH = 647.4 - 703.5 = -56.1 kJ/mol

N#CCC=C=CCC1CC1 + hydrogen fluoride (F) → fluoromethylcyclopropane (FCC1CC1) + C=C=CCC#N
Broken: C-C in N#CCC=C=CCC1CC1 323.5, F-H in hydrogen fluoride (F) 570.3
Formed: C-F in fluoromethylcyclopropane (FCC1CC1) 461.6, C-H in C=C=CCC#N 379.1
ΔH = 893.8 - 840.7 = 53.1 kJ/mol